**Calculated bonds broken and formed (isolated molecules, 298.15 K, bond dissociation enthalpies in kJ/mol, ±2 kJ/mol)**

CCc1cn(C)cn1 + ammonia (N) -> methylamine (CN) + CCc1c[nH]cn1
Broken: C-N in CCc1cn(C)cn1 327.0, N-H in ammonia (N) 448.6
Formed: C-N in methylamine (CN) 352.4, N-H in CCc1c[nH]cn1 392.6
ΔH = 775.6 - 745.0 = 30.6 kJ/mol